Reaction thermochemistry, calculated (isolated molecules, 298.15 K, ±0.9 kcal/mol):

{"reaction": "CC(=O)c1nc(CN)cc(S(C)(=O)=O)n1 + CO (methanol) ⇌ COC(C)(O)c1nc(CN)cc(S(C)(=O)=O)n1", "type": "addition of methanol to the carbonyl group", "reaction_enthalpy_kcal_per_mol": -11.5, "gibbs_energy_of_reaction_kcal_per_mol": 2.2, "log10_k": -1.6}
{"reaction": "CC(=O)c1nc(CN)cc(S(C)(=O)=O)n1 + NO (hydroxylamine) ⇌ CC(=NO)c1nc(CN)cc(S(C)(=O)=O)n1 + O (water)", "type": "oxime formation", "reaction_enthalpy_kcal_per_mol": -12.7, "gibbs_energy_of_reaction_kcal_per_mol": -11.1, "log10_k": 8.1}
{"reaction": "CC(C)(C)c1cc(C#N)nc(C#N)n1 + ClCl (chlorine) ⇌ CC(C)(C)c1nc(C#N)nc(C#N)c1Cl + Cl (hydrogen chloride)", "type": "chlorination of the aromatic ring", "reaction_enthalpy_kcal_per_mol": -21.9, "gibbs_energy_of_reaction_kcal_per_mol": -21.2, "log10_k": 15.5}
{"reaction": "CC(C)(C)c1cc(C#N)nc(C#N)n1 + O (water) ⇌ CC(C)(C)c1cc(C#N)nc(C(N)=O)n1", "type": "addition of water to the C≡N bond", "reaction_enthalpy_kcal_per_mol": -23.6, "gibbs_energy_of_reaction_kcal_per_mol": -12.2, "log10_k": 9.0}
{"reaction": "CC(C)(C)c1cc(C(F)(F)F)nc(C#N)n1 + C (methane) ⇌ CC (ethane) + CC(C)c1cc(C(F)(F)F)nc(C#N)n1", "type": "exchange of groups with methane", "reaction_enthalpy_kcal_per_mol": 4.6, "gibbs_energy_of_reaction_kcal_per_mol": 3.0, "log10_k": -2.2}
{"reaction": "CC(C)(C)c1cc(C(F)(F)F)nc(C#N)n1 + O (water) ⇌ CC(C)(C)c1cc(C(F)(F)F)nc(C(N)=O)n1", "type": "addition of water to the C≡N bond", "reaction_enthalpy_kcal_per_mol": -22.7, "gibbs_energy_of_reaction_kcal_per_mol": -11.4, "log10_k": 8.3}
{"reaction": "CC(C)(C)c1cc(C2CC2)nc(C(C)(C)C)n1 + ClCl (chlorine) ⇌ CC(C)(C)c1cc(C2CC2)nc(C(C)(C)CCl)n1 + Cl (hydrogen chloride)", "type": "chlorination of a saturated carbon", "reaction_enthalpy_kcal_per_mol": -29.6, "gibbs_energy_of_reaction_kcal_per_mol": -28.7, "log10_k": 21.0}
{"reaction": "CC(C)(C)c1cc(C2CC2)nc(C(C)(C)C)n1 + ClCl (chlorine) ⇌ CC(C)(C)c1nc(C2CC2)c(Cl)c(C(C)(C)C)n1 + Cl (hydrogen chloride)", "type": "chlorination of the aromatic ring", "reaction_enthalpy_kcal_per_mol": -23.8, "gibbs_energy_of_reaction_kcal_per_mol": -23.0, "log10_k": 16.9}
{"reaction": "CC(C)(C)c1cc(Cl)nc(C=O)n1 + ClCl (chlorine) ⇌ CC(C)(C)c1nc(C=O)nc(Cl)c1Cl + Cl (hydrogen chloride)", "type": "chlorination of the aromatic ring", "reaction_enthalpy_kcal_per_mol": -21.7, "gibbs_energy_of_reaction_kcal_per_mol": -21.0, "log10_k": 15.4}
{"reaction": "CC(C)(C)c1cc(N)nc(CN)n1 + ClCl (chlorine) ⇌ CC(C)(CCl)c1cc(N)nc(CN)n1 + Cl (hydrogen chloride)", "type": "chlorination of a saturated carbon", "reaction_enthalpy_kcal_per_mol": -29.2, "gibbs_energy_of_reaction_kcal_per_mol": -28.4, "log10_k": 20.8}
{"reaction": "CC(C)(C)c1cc(N)nc(CN)n1 + ClCl (chlorine) ⇌ CC(C)(C)c1cc(N)nc(C(N)Cl)n1 + Cl (hydrogen chloride)", "type": "chlorination of a saturated carbon", "reaction_enthalpy_kcal_per_mol": -34.7, "gibbs_energy_of_reaction_kcal_per_mol": -33.7, "log10_k": 24.7}
{"reaction": "CC(C)(C)c1nc(C2CC2)cc(C(F)(F)F)n1 + ClCl (chlorine) ⇌ CC(C)(C)c1nc(C(F)(F)F)cc(C2(Cl)CC2)n1 + Cl (hydrogen chloride)", "type": "chlorination of a saturated carbon", "reaction_enthalpy_kcal_per_mol": -27.6, "gibbs_energy_of_reaction_kcal_per_mol": -26.5, "log10_k": 19.4}
{"reaction": "CC(C)(C)c1nc(C2CC2)cc(C(F)(F)F)n1 + C (methane) ⇌ CC (ethane) + CC(C)c1nc(C2CC2)cc(C(F)(F)F)n1", "type": "exchange of groups with methane", "reaction_enthalpy_kcal_per_mol": 4.5, "gibbs_energy_of_reaction_kcal_per_mol": 2.9, "log10_k": -2.2}
{"reaction": "CC(C)c1cc(Br)nc(C(F)(F)F)n1 + O[N+](=O)[O-] (nitric acid) ⇌ CC(C)c1nc(C(F)(F)F)nc(Br)c1[N+](=O)[O-] + O (water)", "type": "nitration of the aromatic ring with nitric acid", "reaction_enthalpy_kcal_per_mol": -19.4, "gibbs_energy_of_reaction_kcal_per_mol": -18.1, "log10_k": 13.2}
{"reaction": "CC(C)c1cc(Br)nc(C(F)(F)F)n1 + Cl (hydrogen chloride) ⇌ CC(C)c1cc(Cl)nc(C(F)(F)F)n1 + Br (hydrogen bromide)", "type": "exchange of bromine for chlorine", "reaction_enthalpy_kcal_per_mol": 0.4, "gibbs_energy_of_reaction_kcal_per_mol": 0.4, "log10_k": -0.3}
{"reaction": "CC(C)c1cc(C#N)nc(C(C)C)n1 + O (water) ⇌ CC(C)c1cc(C(N)=O)nc(C(C)C)n1", "type": "addition of water to the C≡N bond", "reaction_enthalpy_kcal_per_mol": -25.1, "gibbs_energy_of_reaction_kcal_per_mol": -13.6, "log10_k": 10.0}
{"reaction": "CC(C)c1cc(C#N)nc(C(C)C)n1 + ClCl (chlorine) ⇌ CC(C)c1nc(C#N)cc(C(C)(C)Cl)n1 + Cl (hydrogen chloride)", "type": "chlorination of a saturated carbon", "reaction_enthalpy_kcal_per_mol": -30.5, "gibbs_energy_of_reaction_kcal_per_mol": -29.2, "log10_k": 21.4}
{"reaction": "CC(C)c1cc(C#N)nc(N)n1 + ClCl (chlorine) ⇌ CC(C)(Cl)c1cc(C#N)nc(N)n1 + Cl (hydrogen chloride)", "type": "chlorination of a saturated carbon", "reaction_enthalpy_kcal_per_mol": -30.3, "gibbs_energy_of_reaction_kcal_per_mol": -29.1, "log10_k": 21.3}
{"reaction": "CC(C)c1cc(C(C)C)nc(C=O)n1 + ClCl (chlorine) ⇌ CC(C)c1nc(C=O)nc(C(C)C)c1Cl + Cl (hydrogen chloride)", "type": "chlorination of the aromatic ring", "reaction_enthalpy_kcal_per_mol": -27.1, "gibbs_energy_of_reaction_kcal_per_mol": -26.3, "log10_k": 19.3}
{"reaction": "CC(C)c1cc(C(C)C)nc(C=O)n1 + CO (methanol) ⇌ COC(O)c1nc(C(C)C)cc(C(C)C)n1", "type": "addition of methanol to the carbonyl group", "reaction_enthalpy_kcal_per_mol": -14.5, "gibbs_energy_of_reaction_kcal_per_mol": -1.4, "log10_k": 1.1}
{"reaction": "CC(C)c1cc(Cc2ccccc2)ncn1 + ClCl (chlorine) ⇌ CC(C)(Cl)c1cc(Cc2ccccc2)ncn1 + Cl (hydrogen chloride)", "type": "chlorination of a saturated carbon", "reaction_enthalpy_kcal_per_mol": -30.9, "gibbs_energy_of_reaction_kcal_per_mol": -29.5, "log10_k": 21.7}
{"reaction": "CC(C)c1cc(Cc2ccccc2)ncn1 + O[N+](=O)[O-] (nitric acid) ⇌ CC(C)c1ncnc(Cc2ccccc2)c1[N+](=O)[O-] + O (water)", "type": "nitration of the aromatic ring with nitric acid", "reaction_enthalpy_kcal_per_mol": -24.5, "gibbs_energy_of_reaction_kcal_per_mol": -22.6, "log10_k": 16.5}